Heats of reaction (computed, gas phase, 298.15 K, from a machine-learned potential, ±0.5 kcal/mol)

reaction                                                              type                                reaction enthalpy (kcal/mol)  Gibbs energy of reaction (kcal/mol)
CC(=O)OC(F)(F)F + C (methane) ⇌ CC (ethane) + O=COC(F)(F)F            exchange of groups with methane     11.2                          10.9
CC(=O)OC(F)(F)F + O (water) ⇌ CC(=O)O (acetic acid) + OC(F)(F)F       hydrolysis of the C(=O)-O bond      -6.6                          -8.2
FC(Cl)CCl + ClCl (chlorine) ⇌ FC(Cl)(Cl)CCl + Cl (hydrogen chloride)  chlorination of a saturated carbon  -25.6                         -24.7
FC(Cl)CCl + O (water) ⇌ OCC(F)Cl + Cl (hydrogen chloride)             exchange of chlorine for hydroxyl   3.3                           4.0